Reaction thermochemistry (computed, gas phase, 298.15 K, ±1.8 kJ/mol)

reaction	type	reaction enthalpy (kJ/mol)	ΔG (kJ/mol)
CCCC(=O)O ⇌ propane, CCC + carbon dioxide, O=C=O	loss of carbon dioxide	-26.7	-68.6